## Calculated conformers (isolated molecules, atoms numbered as in the SMILES, hydrogens last, from a machine-learned potential, ±0.4 kJ/mol)

### C[Si](C)(C)CC(O)O

conformer: shape | relative energy (kJ/mol)
1: C1-Si2-C5-C6 -41°; Si2-C5-C6-O7 -57°; C5-C6-O7-H21 -177°; C5-C6-O8-H22 51° | 0.00
2: C1-Si2-C5-C6 -161°; Si2-C5-C6-O7 74°; C5-C6-O7-H21 -55°; C5-C6-O8-H22 -180° | 1.83
3: C1-Si2-C5-C6 -77°; Si2-C5-C6-O7 177°; C5-C6-O7-H21 179°; C5-C6-O8-H22 57° | 2.03
4: C1-Si2-C5-C6 -41°; Si2-C5-C6-O7 -56°; C5-C6-O7-H21 -176°; C5-C6-O8-H22 -155° | 12.21
5: C1-Si2-C5-C6 -61°; Si2-C5-C6-O7 61°; C5-C6-O7-H21 166°; C5-C6-O8-H22 -166° | 13.64

### C[Si](C)(C)C[C@H](O)Oc1ccccc1

1: C1-Si2-C5-C6 -85°; Si2-C5-C6-O7 -180°; C5-C6-O7-H27 -51°; C5-C6-O8-C9 -162°; C6-O8-C9-C10 167° | 0.00
2: C1-Si2-C5-C6 -160°; Si2-C5-C6-O7 73°; C5-C6-O7-H27 -53°; C5-C6-O8-C9 -163°; C6-O8-C9-C10 -15° | 2.87
3: C1-Si2-C5-C6 77°; Si2-C5-C6-O7 74°; C5-C6-O7-H27 -53°; C5-C6-O8-C9 -160°; C6-O8-C9-C10 162° | 3.09
4: C1-Si2-C5-C6 77°; Si2-C5-C6-O7 -55°; C5-C6-O7-H27 -56°; C5-C6-O8-C9 -163°; C6-O8-C9-C10 -12° | 3.72
5: C1-Si2-C5-C6 160°; Si2-C5-C6-O7 175°; C5-C6-O7-H27 178°; C5-C6-O8-C9 -170°; C6-O8-C9-C10 9° | 5.97

### C[Si](C)(C)C[C@H](O)c1ccccc1

1: C1-Si2-C5-C6 -73°; Si2-C5-C6-O7 -178°; C5-C6-O7-H26 -174°; C5-C6-C8-C9 64° | 0.00
2: C1-Si2-C5-C6 -160°; Si2-C5-C6-O7 -55°; C5-C6-O7-H26 -174°; C5-C6-C8-C9 75° | 1.41
3: C1-Si2-C5-C6 75°; Si2-C5-C6-O7 67°; C5-C6-O7-H26 173°; C5-C6-C8-C9 106° | 5.10
4: C1-Si2-C5-C6 -44°; Si2-C5-C6-O7 -53°; C5-C6-O7-H26 -50°; C5-C6-C8-C9 -62° | 9.03
5: C1-Si2-C5-C6 172°; Si2-C5-C6-O7 -73°; C5-C6-O7-H26 49°; C5-C6-C8-C9 -90° | 10.44

### Cc1ccc([C@H](C)O)cc1

1: C4-C5-C6-C7 77°; C5-C6-O8-H20 -52° | 0.00
2: C4-C5-C6-C7 -84°; C5-C6-O8-H20 172° | 4.96

### Cc1ccc([C@H](O)CCc2ccccc2)cc1

1: C4-C5-C6-O7 -140°; C5-C6-O7-H24 53°; C5-C6-C8-C9 -178°; C6-C8-C9-C10 62°; C8-C9-C10-C11 -98° | 0.00
2: C4-C5-C6-O7 -127°; C5-C6-O7-H24 53°; C5-C6-C8-C9 -59°; C6-C8-C9-C10 -59°; C8-C9-C10-C11 -60° | 0.90
3: C4-C5-C6-O7 -127°; C5-C6-O7-H24 53°; C5-C6-C8-C9 -59°; C6-C8-C9-C10 -59°; C8-C9-C10-C11 -59° | 1.07
4: C4-C5-C6-O7 -133°; C5-C6-O7-H24 50°; C5-C6-C8-C9 -62°; C6-C8-C9-C10 -180°; C8-C9-C10-C11 -88° | 3.59
5: C4-C5-C6-O7 -131°; C5-C6-O7-H24 51°; C5-C6-C8-C9 -176°; C6-C8-C9-C10 -179°; C8-C9-C10-C11 -87° | 3.77

### Cc1ccc(C[C@H](O)B(O)O)cc1

1: C4-C5-C6-C7 -80°; C5-C6-C7-O8 -60°; C6-C7-O8-H22 53°; C6-C7-B9-O10 -59°; C7-B9-O10-H23 180°; hydrogen bond O11-H···O8 2.12 Å | 0.00
2: C4-C5-C6-C7 -82°; C5-C6-C7-O8 67°; C6-C7-O8-H22 -107°; C6-C7-B9-O10 -65°; C7-B9-O10-H23 -2°; hydrogen bond O8-H···O11 2.18 Å | 18.43
3: C4-C5-C6-C7 -98°; C5-C6-C7-O8 58°; C6-C7-O8-H22 -39°; C6-C7-B9-O10 -52°; C7-B9-O10-H23 0°; hydrogen bond O11-H···O8 2.18 Å | 18.66
4: C4-C5-C6-C7 -101°; C5-C6-C7-O8 -179°; C6-C7-O8-H22 -82°; C6-C7-B9-O10 -104°; C7-B9-O10-H23 177° | 34.67